A relaxed molecule, computed positions (Å). Atoms in no particular order

Positions:
H1 -1.061 0.051 2.804
C2 -1.285 -0.769 2.130
H3 3.241 -0.761 -1.574
N4 -0.217 -1.796 2.293
C5 2.294 -0.596 -1.084
H6 -0.503 3.342 -2.092
O7 0.754 -1.505 2.970
C8 1.325 0.065 -1.711
C9 -0.257 1.845 -1.002
O10 -0.102 -0.237 0.169
C11 -0.025 0.345 -1.122
H12 -0.814 -0.060 -1.758
O13 -0.315 2.455 0.026
C14 -1.327 -0.258 0.708
H15 1.465 0.454 -2.710
O16 -2.330 0.113 0.170
H17 2.164 -0.986 -0.087
H18 -2.233 -1.239 2.367
O19 -0.402 -2.859 1.723
O20 -0.370 2.394 -2.222

Bonds of each atom but hydrogen, with their lengths:
C2: H1 1.085, N4 1.491, C14 1.512, H18 1.084
N4: C2 1.491, O7 1.219, O19 1.220
C5: H3 1.079, C8 1.330, H17 1.078
O7: N4 1.219
C8: C5 1.330, C11 1.499, H15 1.081
C9: C11 1.523, O13 1.197, O20 1.343
O10: C11 1.418, C14 1.339
C11: C8 1.499, C9 1.523, O10 1.418, H12 1.091
O13: C9 1.197
C14: C2 1.512, O10 1.339, O16 1.197
O16: C14 1.197
O19: N4 1.220
O20: H6 0.966, C9 1.343

Double bonds: N4=O19, C5=C8, C9=O13, C14=O16

C11 [C@@H]: H12, O10, C9 clockwise seen from C8

SMILES: C=C[C@@H](OC(=O)C[N+](=O)[O-])C(=O)O

Atoms in the order of the SMILES: C5, C8, C11, O10, C14, O16, C2, N4, O19, O7, C9, O13, O20